## Computed bond strengths of C#CN1CCN(O)CC1 (isolated molecules, 298.15 K, ±0.02 eV)

{"bond": "N-O", "radicals_formed": "C#CN1CC[N]CC1 + hydroxyl radical, [OH]", "bond_dissociation_enthalpy_ev": 2.725}
{"bond": "O-H", "radicals_formed": "C#CN1CCN([O])CC1 + hydrogen atom, [H]", "bond_dissociation_enthalpy_ev": 3.286}
{"bond": "C-H", "radicals_formed": "C#CN1[CH]CN(O)CC1 + hydrogen atom, [H]", "bond_dissociation_enthalpy_ev": 4.093}
{"bond": "C-H", "radicals_formed": "C#CN1C[CH]N(O)CC1 + hydrogen atom, [H]", "bond_dissociation_enthalpy_ev": 4.189}
{"bond": "C-H", "radicals_formed": "[C]#CN1CCN(O)CC1 + hydrogen atom, [H]", "bond_dissociation_enthalpy_ev": 4.942}
{"bond": "C-N", "radicals_formed": "[C]#C + ON1CC[N]CC1", "bond_dissociation_enthalpy_ev": 4.964}